Bond dissociation enthalpies (computed, gas phase, 298.15 K, some bonds left out, ±0.5 kcal/mol):

CC(=O)Nc1cccc(C(=O)NCOC(C)=O)c1:

bond,radicals formed,bond dissociation enthalpy (kcal/mol)
C-N,C[C]=O + CC(=O)OCNC(=O)c1cccc([NH])c1,84.3
C-O,[CH2]NC(=O)c1cccc(NC(C)=O)c1 + CC([O])=O,85.4
C-C,[CH3] + CC(=O)OCNC(=O)c1cccc(N[C]=O)c1,88.2
C-C,CC(=O)Nc1cccc(C(=O)NCO[C]=O)c1 + [CH3],95.2
C-H,CC(=O)Nc1cccc(C(=O)N[CH]OC(C)=O)c1 + [H],97.7
C-H,[CH2]C(=O)Nc1cccc(C(=O)NCOC(C)=O)c1 + [H],97.9
N-H,CC(=O)[N]c1cccc(C(=O)NCOC(C)=O)c1 + [H],98.2
C-N,CC(=O)Nc1cccc(C([NH])=O)c1 + [CH2]OC(C)=O,98.2
C-H,[CH2]C(=O)OCNC(=O)c1cccc(NC(C)=O)c1 + [H],98.5
C-N,CC(=O)Nc1cccc([C]=O)c1 + CC(=O)OC[NH],99.0
C-O,CC(=O)Nc1cccc(C(=O)NC[O])c1 + C[C]=O,101.0
C-C,CC(=O)Nc1c[c]ccc1 + CC(=O)OCN[C]=O,102.6
N-H,CC(=O)Nc1cccc(C(=O)[N]COC(C)=O)c1 + [H],109.4
C-N,CC([NH])=O + CC(=O)OCNC(=O)c1c[c]ccc1,110.5
C-H,CC(=O)Nc1cc[c]c(C(=O)NCOC(C)=O)c1 + [H],111.8
C-H,CC(=O)Nc1c[c]cc(C(=O)NCOC(C)=O)c1 + [H],112.9
C-H,CC(=O)Nc1[c]ccc(C(=O)NCOC(C)=O)c1 + [H],113.5

CSCNc1cccc(C(C)C)c1:

bond,radicals formed,bond dissociation enthalpy (kcal/mol)
C-S,C[S] + [CH2]Nc1cccc(C(C)C)c1,64.5
C-N,[CH2]SC + CC(C)c1cccc([NH])c1,65.6
C-S,[CH3] + CC(C)c1cccc(NC[S])c1,73.2
C-C,C[CH]c1cccc(NCSC)c1 + [CH3],77.2
C-H,CSCNc1cccc([C](C)C)c1 + [H],86.4
C-H,CS[CH]Nc1cccc(C(C)C)c1 + [H],87.5
N-H,CSC[N]c1cccc(C(C)C)c1 + [H],88.1
C-H,[CH2]SCNc1cccc(C(C)C)c1 + [H],94.5
C-N,CSC[NH] + CC(C)c1c[c]ccc1,99.9
C-C,CSCNc1c[c]ccc1 + C[CH]C,100.4
C-H,[CH2]C(C)c1cccc(NCSC)c1 + [H],101.6
C-H,CSCNc1[c]c(C(C)C)ccc1 + [H],111.6
C-H,CSCNc1c[c]cc(C(C)C)c1 + [H],112.2
C-H,CSCNc1[c]ccc(C(C)C)c1 + [H],112.6
C-H,CSCNc1cc[c]c(C(C)C)c1 + [H],112.7

CSCC=N:

bond,radicals formed,bond dissociation enthalpy (kcal/mol)
C-S,C[S] + [CH2]C=N,63.5
C-S,[CH3] + N=CC[S],75.0
C-C,[CH2]SC + [CH]=N,82.3
C-H,CS[CH]C=N + [H],84.2
N-H,CSCC=[N] + [H],90.3
C-H,[CH2]SCC=N + [H],94.3
C-H,CSC[C]=N + [H],97.1

CSc1ncc(Cl)cn1:

bond,radicals formed,bond dissociation enthalpy (kcal/mol)
C-S,[CH3] + [S]c1ncc(Cl)cn1,77.5
C-S,C[S] + Clc1cn[c]nc1,87.2
C-H,[CH2]Sc1ncc(Cl)cn1 + [H],95.1
C-Cl,CSc1nc[c]cn1 + [Cl],97.2
C-H,CSc1n[c]c(Cl)cn1 + [H],107.7

COc1cscc1C(F)(F)F:

bond,radicals formed,bond dissociation enthalpy (kcal/mol)
C-O,[CH3] + [O]c1cscc1C(F)(F)F,63.1
C-H,[CH2]Oc1cscc1C(F)(F)F + [H],98.7
C-O,C[O] + FC(F)(F)c1[c]csc1,103.2
C-C,COc1[c]csc1 + F[C](F)F,113.5
C-H,COc1[c]scc1C(F)(F)F + [H],119.1
C-H,COc1cs[c]c1C(F)(F)F + [H],119.2
C-F,COc1cscc1[C](F)F + [F],121.0

COC(C)CO:

bond,radicals formed,bond dissociation enthalpy (kcal/mol)
C-O,[CH3] + CC([O])CO,84.0
C-C,C[CH]OC + [CH2]O,84.3
C-C,CO[CH]CO + [CH3],87.4
C-O,C[O] + C[CH]CO,88.1
C-H,COC(C)[CH]O + [H],95.2
C-H,[CH2]OC(C)CO + [H],96.1
C-H,CO[C](C)CO + [H],96.3
C-O,[CH2]C(C)OC + [OH],97.1
C-H,[CH2]C(CO)OC + [H],101.8
O-H,COC(C)C[O] + [H],106.0

CC(=C=O)C1CCC1:

bond,radicals formed,bond dissociation enthalpy (kcal/mol)
C-C,[CH3] + O=C=[C]C1CCC1,89.0
C-H,CC(=C=O)[C]1CCC1 + [H],89.1
C-H,[CH2]C(=C=O)C1CCC1 + [H],90.0
C-C,C[C]=C=O + [CH]1CCC1,90.4
C-H,CC(=C=O)C1C[CH]C1 + [H],100.1
C-H,CC(=C=O)C1[CH]CC1 + [H],100.4

OC(O)Cl:

bond,radicals formed,bond dissociation enthalpy (kcal/mol)
C-Cl,O[CH]O + [Cl],86.6
C-H,O[C](O)Cl + [H],96.8
C-O,[OH] + O[CH]Cl,99.3